Torsional energies, computed (gas phase, the rest relaxed at each angle, atoms numbered as in the SMILES, hydrogens last, ±0.004 eV)

Cl/C=C/CBr

C2-C3-C4-Br5 angle (degrees)	torsional energy (eV)
0	0.049
15	0.058
30	0.083
45	0.110
60	0.112
75	0.079
90	0.034
105	0.003
120	0.000
135	0.026
150	0.075
165	0.131
180	0.158
195	0.131
210	0.075
225	0.026
240	0.000
255	0.003
270	0.034
285	0.079
300	0.112
315	0.110
330	0.083
345	0.058

CS(=O)(=O)c1ccc[nH]1

C1-S2-C5-C6 angle (degrees)	torsional energy (eV)
0	0.180
15	0.162
30	0.119
45	0.066
60	0.022
75	0.000
90	0.004
105	0.035
120	0.089
135	0.158
150	0.236
165	0.309
180	0.352
195	0.309
210	0.236
225	0.158
240	0.089
255	0.035
270	0.004
285	0.000
300	0.022
315	0.066
330	0.119
345	0.162

CS(=O)(=O)Cc1cccs1

C1-S2-C5-C6 angle (degrees)	torsional energy (eV)
0	0.137
15	0.112
30	0.058
45	0.009
60	0.000
75	0.033
90	0.090
105	0.153
120	0.193
135	0.185
150	0.140
165	0.094
180	0.078
195	0.094
210	0.140
225	0.185
240	0.193
255	0.153
270	0.090
285	0.033
300	0.000
315	0.009
330	0.058
345	0.112

C=C/C=C/Br

C1-C2-C3-C4 angle (degrees)	torsional energy (eV)
0	0.156
15	0.145
30	0.127
45	0.129
60	0.159
75	0.207
90	0.253
105	0.268
120	0.228
135	0.149
150	0.071
165	0.018
180	0.000
195	0.018
210	0.071
225	0.149
240	0.228
255	0.268
270	0.253
285	0.207
300	0.159
315	0.129
330	0.127
345	0.145

C#CCC(F)(F)F

C2-C3-C4-F5 angle (degrees)	torsional energy (eV)
0	0.163
15	0.138
30	0.080
45	0.024
60	0.000
75	0.020
90	0.075
105	0.135
120	0.163
135	0.140
150	0.080
165	0.023
180	0.000
195	0.023
210	0.080
225	0.140
240	0.163
255	0.135
270	0.075
285	0.020
300	0.000
315	0.024
330	0.080
345	0.138